Heats of reaction (calculated, isolated molecules, 298.15 K, machine-learned potential, ±2 kJ/mol):

reaction: type, heat of reaction (kJ/mol)
- C=CC(CO)CO + hydrogen chloride (Cl) -> CC(Cl)C(CO)CO: addition of hydrogen chloride to the C=C bond, -71.5